Calculated acidities of O=C=NCS (isolated molecules, 298.15 K, ±0.017 eV):

ion formed: atom | deprotonation enthalpy (eV)
- O=C=NC[S-]: S | 14.773